Isomers, computed (isolated molecules, 298.15 K):

**C11H13F (±0.01 eV)**

isomer: enthalpy above the lowest of these (eV)
C[C@@H]1CC[C@H]1c1ccc(F)cc1: 0.000
C[C@@H]1CC[C@@H]1c1ccc(F)cc1: 0.064

**C11H16OS (±0.01 eV)**

CS[C@H]1CC[C@H](c2ccco2)CC1: 0.000
CS[C@H]1CC[C@@H](c2ccco2)CC1: 0.068

**C3H6BrNOS (±0.007 eV)**

C[S@@](=O)/C=N/CBr: 0.000
C[S@@](=O)/C=N\CBr: 0.056

**C8H6N4O (±0.01 eV)**

O/N=C/c1ccc2nncnc2c1: 0.000
O/N=C\c1ccc2nncnc2c1: 0.141

**C15H23NO (±0.012 eV)**

CC(C)[C@H]1[C@@H](Oc2ccccn2)CCC[C@@H]1C: 0.000
CC(C)[C@@H]1[C@H](C)CCC[C@@H]1Oc1ccccn1: 0.032
CC(C)[C@@H]1[C@@H](Oc2ccccn2)CCC[C@@H]1C: 0.084
CC(C)[C@@H]1[C@@H](C)CCC[C@H]1Oc1ccccn1: 0.126

**C12H16ClO2P (±0.03 eV)**

CC(=O)O[C@@H](CP(C)C)c1ccc(Cl)cc1: 0.000
CP(C)CC(=O)C[C@@H](O)c1ccc(Cl)cc1: 0.399

**C16H31N3O4S (±0.015 eV)**

CCO[C@@H]1C[C@@]2(/C=N\O)CCN(CC)C[C@H]2[C@H](S(C)(=O)=O)CCN1: 0.000
CCO[C@@H]1C[C@@]2(/C=N/O)CCN(CC)C[C@H]2[C@@H](S(C)(=O)=O)CCN1: 0.017
CCO[C@@H]1C[C@@]2(/C=N/O)CCN(CC)C[C@@H]2[C@H](S(C)(=O)=O)CCN1: 0.054
CCO[C@@H]1C[C@@]2(/C=N/O)CCN(CC)C[C@H]2[C@H](S(C)(=O)=O)CCN1: 0.115

**C4H9NO3S (±0.018 eV)**

CSC[C@@](N)(O)C(=O)O: 0.000
CNC(=O)CS(C)(=O)=O: 0.517
CS[C@@H](N)C(=O)OCO: 0.542